**Isomers (calculated, isolated molecules, 298.15 K)**

C7H8ClNO2 (±0.5 kcal/mol):

isomer	ΔH relative to the lowest isomer listed (kcal/mol)
OCc1c(Cl)cccc1NO	39.4
ClCO[C@H]1CCc2ocnc21	27.8
OC(O)(CCl)c1ccncc1	0.0
O/N=C(/CCCl)c1ccco1	49.0
O=C(CCl)NCc1ccco1	8.2
N#CCCC(=O)C(=O)CCCl	13.5
N=C(CCl)OCc1ccco1	25.4
O/N=C(/CCl)Cc1ccco1	50.9

C3H4BrNO2 (±0.17 kcal/mol):

isomer	ΔH relative to the lowest isomer listed (kcal/mol)
O=[N+]([O-])C/C=C/Br	0.5
O=[N+]([O-])C/C=C\Br	0.0